# Geometry and vibrations (computed, isolated molecules, Å, at the energy minimum)

## C=C(C)[C@H]1N[C@H]1CF, C6H10FN

Harmonic vibrations (cm^-1): 64, 71, 173, 192, 197, 292, 358, 402, 467, 534, 593, 723, 816, 840, 923, 932, 946, 990, 1003, 1025, 1049, 1062, 1074, 1147, 1184, 1228, 1240, 1284, 1297, 1382, 1412, 1437, 1450, 1488, 1493, 1504, 1519, 1708, 3029, 3072, 3091, 3122, 3130, 3133, 3150, 3158, 3246, 3536
Zero-point energy: 4.164 eV
Entropy at 298.15 K (vibrations below 60 cm^-1 counted as 60): 380.8 J/(mol K)
Rotational constants (GHz): 2.588, 1.686, 1.291

18
C=C(C)[C@H]1N[C@H]1CF
C -0.8958 1.8442 0.4197
H 1.4007 -1.3724 1.5797
F 2.5297 0.6552 0.2139
H -0.9209 -0.6754 1.6505
C -0.4551 -0.6175 0.6719
H -0.3009 -2.6603 0.6552
N -0.0825 -1.8863 0.0411
H -1.8157 1.0480 -2.0305
C -1.4451 0.2406 -1.4143
H -1.3991 1.8691 1.3880
H -1.4583 -0.7631 -1.8132
H 1.4098 -0.1702 -1.2500
C -0.9726 0.4770 -0.1903
H 2.7194 -1.1787 -0.5858
C 0.9670 -1.0496 0.6416
H 0.1457 2.1210 0.5915
C 1.9286 -0.4704 -0.3423
H -1.3549 2.5888 -0.2266

## C=C(C)[C@H]1N[C@H]1N, C5H10N2

Harmonic vibrations (cm^-1): 66, 158, 189, 239, 281, 370, 409, 448, 540, 602, 730, 810, 822, 874, 917, 934, 951, 983, 1013, 1065, 1073, 1123, 1145, 1196, 1273, 1283, 1312, 1408, 1429, 1439, 1485, 1492, 1503, 1663, 1705, 3029, 3090, 3122, 3131, 3149, 3161, 3246, 3501, 3518, 3585
Zero-point energy: 4.058 eV
Entropy at 298.15 K (vibrations below 60 cm^-1 counted as 60): 356.5 J/(mol K)
Rotational constants (GHz): 4.065, 2.023, 1.888

17
C=C(C)[C@H]1N[C@H]1N
H 2.1795 -0.3894 0.5463
N 0.8693 1.6590 -0.1705
H 0.7643 2.6172 0.1417
H 0.5465 -0.4194 -1.7514
C -0.2124 0.8300 0.3897
H -1.7599 -1.4699 0.1881
H -0.9172 1.3161 1.0566
N -0.0538 0.3283 -2.0770
H 1.5527 -2.0712 1.0374
H 0.4153 0.7752 -2.8535
H -1.6795 -0.9957 1.8769
H -0.8105 -2.4351 1.3299
C 0.0995 -0.5769 0.7546
C 1.3501 -1.0409 0.7798
C -1.1004 -1.4233 1.0564
H -0.9786 2.0344 -1.2792
C -0.2649 1.2617 -1.0257

## C=C(C)[C@H]1N[C@H]1N(C)C, C7H14N2

Harmonic vibrations (cm^-1): 50, 74, 126, 186, 206, 250, 254, 277, 318, 359, 400, 431, 490, 567, 621, 738, 766, 830, 901, 916, 933, 964, 1001, 1029, 1047, 1070, 1074, 1120, 1127, 1177, 1181, 1229, 1254, 1264, 1325, 1345, 1395, 1416, 1436, 1440, 1463, 1472, 1488, 1494, 1502, 1508, 1510, 1521, 1693, 2939, 2944, 3013, 3045, 3079, 3082, 3119, 3129, 3133, 3136, 3138, 3142, 3230, 3529
Zero-point energy: 5.573 eV
Entropy at 298.15 K (vibrations below 60 cm^-1 counted as 60): 411.2 J/(mol K)
Rotational constants (GHz): 2.532, 1.154, 1.054

23
C=C(C)[C@H]1N[C@H]1N(C)C
H -0.7267 -1.4577 1.1057
C -0.3135 0.5532 1.6918
C 0.6072 -1.4432 -2.0790
H 1.1897 1.9097 0.9112
H -1.8795 1.3280 2.8744
H 0.3398 -1.3153 2.4844
H 1.4089 -1.9789 -1.5754
H -1.3946 -0.9932 2.6910
H -0.8501 2.5759 1.9790
C 0.9403 0.3710 -0.6036
N 1.7922 -0.1480 0.4545
C -1.0540 1.5384 2.2093
C -1.1129 0.2018 -1.7495
N -0.0211 -0.5345 -1.1367
H -0.7814 0.8124 -2.6037
C -0.5471 -0.8893 2.0163
H 1.4139 1.0361 -1.3323
C 0.8056 0.9052 0.7764
H 2.7200 0.2512 0.3854
H -1.8656 -0.4994 -2.1052
H -0.1277 -2.1638 -2.4339
H 1.0241 -0.9164 -2.9516
H -1.5676 0.8568 -1.0085

## C=C(C)[C@H]1N[C@@H]1P(C)C, C7H14NP

Harmonic vibrations (cm^-1): 40, 67, 83, 133, 186, 190, 196, 221, 249, 256, 306, 371, 397, 510, 535, 687, 716, 729, 753, 819, 835, 881, 892, 916, 930, 935, 968, 985, 1019, 1038, 1071, 1110, 1142, 1209, 1264, 1278, 1304, 1316, 1332, 1409, 1437, 1465, 1466, 1469, 1478, 1480, 1488, 1500, 1707, 3024, 3026, 3028, 3082, 3108, 3112, 3114, 3116, 3127, 3128, 3129, 3150, 3248, 3483
Zero-point energy: 5.371 eV
Entropy at 298.15 K (vibrations below 60 cm^-1 counted as 60): 442.9 J/(mol K)
Rotational constants (GHz): 2.558, 0.768, 0.650

23
C=C(C)[C@H]1N[C@@H]1P(C)C
H 0.9107 -0.0931 -0.8825
H 2.2607 -2.1445 1.2707
C 0.5803 0.4348 0.0080
H 1.8114 3.0449 -0.9406
H 1.2697 -3.6960 1.0035
H -1.6273 -2.0811 -0.0647
H -2.1360 2.3616 -1.7177
C 0.1882 -1.8940 1.0591
H -1.8397 -2.2367 1.6709
C 0.8626 2.8137 -1.4226
C -1.1728 -2.4843 0.8428
C 0.2119 -0.4134 1.1789
H 1.4603 1.0865 1.7370
C 1.3039 -2.6214 1.1170
H -1.2117 0.9236 -2.1919
H 0.4246 3.7482 -1.7718
C -1.6033 1.4879 -1.3441
H -1.1224 -3.5670 0.7533
H -0.5461 0.0093 1.8328
H 1.0485 2.1665 -2.2806
H -2.3125 0.8662 -0.7992
P -0.2666 2.0280 -0.2064
N 1.5055 0.2603 1.1480

## C=C(C)[C@H]1N[C@@H]1S, C5H9NS

Harmonic vibrations (cm^-1): 62, 130, 181, 200, 262, 285, 357, 406, 506, 534, 716, 766, 816, 871, 914, 933, 938, 986, 1025, 1066, 1072, 1117, 1142, 1212, 1271, 1278, 1312, 1412, 1438, 1466, 1489, 1501, 1707, 2691, 3029, 3088, 3122, 3133, 3152, 3176, 3250, 3512
Zero-point energy: 3.566 eV
Entropy at 298.15 K (vibrations below 60 cm^-1 counted as 60): 371.2 J/(mol K)
Rotational constants (GHz): 4.590, 1.220, 1.032

16
C=C(C)[C@H]1N[C@@H]1S
H 0.3233 1.4010 -3.6271
C -1.0446 -1.3973 1.0465
C 0.5670 -0.1412 -0.3265
C -0.1868 -0.3832 0.9309
N 0.2184 -0.9329 -1.5091
H 1.6157 0.1093 -0.1976
H 1.0532 -1.0886 -2.0631
S 0.9034 1.6387 -2.4440
H -0.5008 0.3767 2.9137
H -1.2006 -2.0797 0.2243
H -1.5977 -1.5511 1.9626
H 1.1409 0.5977 2.2980
C 0.0840 0.6039 2.0257
H -0.1554 1.6181 1.7011
C -0.0831 0.4991 -1.4999
H -1.1369 0.7295 -1.4356

## C=C(C)[C@H]1N[C@@H]1SC, C6H11NS

Harmonic vibrations (cm^-1): 54, 74, 114, 147, 163, 186, 263, 295, 373, 407, 515, 535, 718, 735, 769, 837, 897, 909, 935, 978, 980, 986, 1023, 1052, 1071, 1114, 1138, 1211, 1265, 1278, 1309, 1359, 1411, 1438, 1465, 1477, 1489, 1491, 1500, 1708, 3029, 3048, 3087, 3124, 3132, 3139, 3149, 3151, 3152, 3249, 3500
Zero-point energy: 4.366 eV
Entropy at 298.15 K (vibrations below 60 cm^-1 counted as 60): 407.6 J/(mol K)
Rotational constants (GHz): 4.045, 0.867, 0.769

19
C=C(C)[C@H]1N[C@@H]1SC
H -1.3110 -2.5000 -2.3330
H 0.1420 0.8818 -1.4689
C -2.3634 -0.9973 -0.4477
H 1.5091 2.1959 2.5052
H 3.2629 1.9971 2.3392
C -0.6248 -1.6890 -2.1011
C -0.3030 0.3353 -0.6431
H -0.3707 2.0760 0.4056
C 2.3010 1.5006 2.2380
S 2.1516 0.9909 0.5137
C 0.5397 0.2653 0.5778
H -2.7137 -0.3251 0.3216
H 2.2755 0.6363 2.8972
N -0.6604 1.1136 0.5461
H -2.9859 -1.8348 -0.7304
H 0.3280 -2.1183 -1.7867
H -0.4340 -1.1252 -3.0161
H 0.4391 -0.6048 1.2145
C -1.1820 -0.7982 -1.0320